**Isomers (computed, gas phase, 298.15 K)**

**C17H20N4O (±1.3 kJ/mol)**

isomer,relative enthalpy (kJ/mol)
N#Cc1n[nH]nc1C#CCC(=O)[C@H]1CCC[C@H]2CCC[C@@H]2C1,0.0
N#Cc1n[nH]nc1C#CCC(=O)[C@H]1CCC[C@H]2CCC[C@H]2C1,3.8
N#Cc1n[nH]nc1C#CCC(=O)[C@H]1CCC[C@@H]2CCC[C@H]2C1,5.7
N#Cc1n[nH]nc1C#CCC(=O)[C@H]1CCC[C@@H]2CCC[C@@H]2C1,11.8

**C9H9NOS (±2 kJ/mol)**

isomer,relative enthalpy (kJ/mol)
Cc1ccc2scnc2c1CO,0.0
OCCc1nsc2ccccc12,4.8

**C8H6N4O4 (±1.1 kJ/mol)**

isomer,relative enthalpy (kJ/mol)
O=[N+]([O-])Cc1nccnc1C#CO/C=N/O,0.0
O=[N+]([O-])Cc1nccnc1C#CO/C=N\O,12.1

**C8H10N2O3 (±2 kJ/mol)**

isomer,relative enthalpy (kJ/mol)
O=[N+]([O-])c1cccc(NCCO)c1,0.0
NCCOc1cccc([N+](=O)[O-])c1,20.0
COc1cccc(NC[N+](=O)[O-])c1,22.7
COCNc1cccc([N+](=O)[O-])c1,29.8

**C12H15ClF3P (±3 kJ/mol)**

isomer,relative enthalpy (kJ/mol)
CP(C)[C@H](Cl)CCc1ccc(C(F)(F)F)cc1,0.0
CP(C)CC[C@H](Cl)c1ccc(C(F)(F)F)cc1,4.9

**C7H10OS (±0.8 kJ/mol)**

isomer,relative enthalpy (kJ/mol)
O=C(/C=C/C1CC1)CS,0.0
O=C(/C=C\C1CC1)CS,6.7

**C8H15NO4SSi (±1 kJ/mol)**

isomer,relative enthalpy (kJ/mol)
C[Si](C)(C)[C@H]1C(=O)NC(=O)[C@@H]1S(C)(=O)=O,0.0
C[Si](C)(C)[C@H]1C(=O)NC(=O)[C@H]1S(C)(=O)=O,19.6

**C10H17NO (±0.9 kJ/mol)**

isomer,relative enthalpy (kJ/mol)
C=C[C@H](C=O)C[C@@H](C=C)N(C)C,0.0
C=C[C@H](C=O)C[C@H](C=C)N(C)C,5.2